# Torsional profiles of CC[C@@H]1C=CCCC1 (computed, isolated molecules, the rest relaxed at each angle, atoms numbered as in the SMILES, hydrogens last, ±0.004 eV)

| C1-C2-C3-C4 angle (degrees) | torsional energy (eV) |
| --- | --- |
| 0 | 0.219 |
| 30 | 0.117 |
| 60 | 0.023 |
| 90 | 0.105 |
| 120 | 0.233 |
| 150 | 0.124 |
| 180 | 0.000 |
| 210 | 0.051 |
| 240 | 0.135 |
| 270 | 0.056 |
| 300 | 0.014 |
| 330 | 0.116 |